# Tautomers, calculated (isolated molecules, 298.15 K, ±0.5 kcal/mol)

| tautomer A | tautomer B | ΔH (A to B) (kcal/mol) | ΔG (A to B) (kcal/mol) |
| --- | --- | --- | --- |
| CC(=O)CC(=O)C1CC1 | CC(O)=CC(=O)C1CC1 | -4.2 | -2.8 |
| CC(=O)CC(=O)C1CC1 | C=C(O)C=C(O)C1CC1 | 18.4 | 19.5 |
| CC(=O)CC(=O)C1CC1 | C=C(O)CC(O)=C1CC1 | 33.5 | 34.2 |
| CC(=O)CC(=O)C1CC1 | CC(=O)CC(O)=C1CC1 | 22.4 | 22.6 |
| CC(=O)CC(=O)CC(=O)B(O)O | CC(=O)C=C(O)CC(=O)B(O)O | -3.3 | -2.2 |
| CC(=O)CC(=O)CC(=O)B(O)O | C=C(O)C=C(O)C=C(O)B(O)O | 11.0 | 12.2 |
| CC(=O)CC(=O)CC(=O)B(O)O | C=C(O)C=C(O)CC(=O)B(O)O | 14.2 | 15.6 |
| CC(=O)CC(=O)CC(=O)B(O)O | CC(O)=CC(O)=CC(=O)B(O)O | -5.5 | -3.7 |